Conformers of C=CCC(=O)/C=C/c1ccc(C)cc1, computed (isolated molecules, atoms numbered as in the SMILES, hydrogens last, ±0.4 kJ/mol)

| conformer | shape | relative energy (kJ/mol) |
| --- | --- | --- |
| 1 | C1-C2-C3-C4 -116°; C2-C3-C4-O5 -113°; C3-C4-C6-C7 176°; C6-C7-C8-C9 175° | 0.00 |
| 2 | C1-C2-C3-C4 117°; C2-C3-C4-O5 110°; C3-C4-C6-C7 -177°; C6-C7-C8-C9 5° | 0.13 |
| 3 | C1-C2-C3-C4 118°; C2-C3-C4-O5 114°; C3-C4-C6-C7 -178°; C6-C7-C8-C9 7° | 0.24 |
| 4 | C1-C2-C3-C4 127°; C2-C3-C4-O5 94°; C3-C4-C6-C7 3°; C6-C7-C8-C9 -175° | 0.49 |
| 5 | C1-C2-C3-C4 129°; C2-C3-C4-O5 2°; C3-C4-C6-C7 -1°; C6-C7-C8-C9 177° | 0.73 |